## Computed tautomeric equilibria (isolated molecules, 298.15 K, machine-learned potential, ±1.9 kJ/mol)

tautomer A: tautomer B; ΔH (A to B) (kJ/mol); ΔG (A to B) (kJ/mol)
C#Cc1ncc(C#N)[nH]1: C#Cc1nc(C#N)c[nH]1; -3.1; -2.8
C#CC1=NC(=C(O)O)C=N1: C#Cc1nc(C(=O)O)c[nH]1; -103.5; -103.6
C#Cc1ncc(C(=O)O)[nH]1: C#Cc1nc(C(=O)O)c[nH]1; 2.4; 3.2
C#CC1=NC(C(=O)O)C=N1: C#Cc1nc(C(=O)O)c[nH]1; -98.6; -97.1
C#Cc1ncc(C(C)(C)C)[nH]1: C#Cc1nc(C(C)(C)C)c[nH]1; -5.1; -4.8
C#CC1=NC(C(=C)O)C=N1: C#Cc1nc(C(C)=O)c[nH]1; -144.2; -146.7
C#CC1=NC(=C(C)O)C=N1: C#Cc1nc(C(C)=O)c[nH]1; -58.5; -61.0
C#Cc1ncc(C(C)=O)[nH]1: C#Cc1nc(C(C)=O)c[nH]1; 5.4; 6.0
C#Cc1ncc(C(=C)O)[nH]1: C#Cc1nc(C(C)=O)c[nH]1; -54.7; -56.8
C#Cc1ncc(C(C)C)[nH]1: C#Cc1nc(C(C)C)c[nH]1; -4.1; -3.8
C#Cc1ncc(C(F)(F)F)[nH]1: C#Cc1nc(C(F)(F)F)c[nH]1; -10.4; -10.3